# Computed isomers (gas phase, 298.15 K, from a machine-learned potential, ±0.01 eV)

## C7H6O2

isomer: enthalpy above the lowest of these (eV)
C#Cc1cocc1OC: 0.532
C#Cc1cc(OC)co1: 0.513
C#Cc1cocc1CO: 0.081
C#Cc1ccc(CO)o1: 0.000

## C9H14OS

C=C[C@H](C=O)C[C@H](C=C)SC: 0.001
C=C[C@H](C=O)C[C@@H](C=C)SC: 0.000

## C6H12F3N3S

CS[C@H]1NC[C@@H](NN)[C@H]1C(F)(F)F: 0.225
CS[C@H]1NC[C@H](NN)[C@@H]1C(F)(F)F: 0.139
CS[C@H]1NC[C@H](NN)[C@H]1C(F)(F)F: 0.124
CS[C@H]1NC[C@@H](NN)[C@@H]1C(F)(F)F: 0.000